**Interaction energies, calculated (isolated molecules, molecules kept rigid in the shapes that they have in contact, zero with the same shapes far apart, from a machine-learned potential, ±0.004 eV)**

**CC[C@@H](C)CN and ethylene oxide, C1CO1, N···O**

distance (Å),energy (eV)
2.69,-0.104
2.89,-0.204
3.09,-0.227
3.29,-0.215
3.49,-0.189
3.79,-0.147
4.09,-0.110
4.59,-0.067
5.09,-0.041
6.09,-0.017
7.09,-0.009
9.09,-0.003

**cyanide, [C-]#N and uracil, O=c1cc[nH]c(=O)[nH]1, N···H**

distance (Å),energy (eV)
1.33,-0.982
1.53,-1.369
1.73,-1.456
1.93,-1.407
2.13,-1.301
2.43,-1.118
2.73,-0.949
3.23,-0.728
3.73,-0.573
4.73,-0.375
5.73,-0.259
7.73,-0.154

**FC/C=C/CS and dimethylamine, CNC, S···N**

distance (Å),energy (eV)
3.28,-0.125
3.48,-0.175
3.68,-0.187
3.88,-0.180
4.08,-0.163
4.38,-0.133
4.68,-0.104
5.18,-0.067
5.68,-0.044
6.68,-0.019
7.68,-0.010
9.68,-0.003